**Reaction thermochemistry, calculated (isolated molecules, 298.15 K, from a machine-learned potential, ±2 kJ/mol)**

reaction: type | reaction enthalpy (kJ/mol) | ΔG (kJ/mol) | log10 K
ClCC1CCO1 + methane, C → CC1CCO1 + chloromethane, CCl: exchange of groups with methane | 16 | 12 | -2.1
Fc1ccc(Cl)nc1 + nitric acid, O[N+](=O)[O-] → O=[N+]([O-])c1cc(Cl)ncc1F + water, O: nitration of the aromatic ring with nitric acid | -83 | -78 | 13.6